Calculated acidities of O=C(O)NCc1ccccc1 (isolated molecules, 298.15 K, machine-learned potential, ±0.5 kcal/mol):

ion formed: atom, deprotonation enthalpy (kcal/mol)
O=C([O-])NCc1ccccc1: O, 343.2
O=C(O)[N-]Cc1ccccc1: N, 353.7